Calculated vibrations (isolated molecules, harmonic)

C1CCS[C@@H]2[C@@H](CC1)CCC[C@H]1CCCC[C@@H]12, C16H28S:

Vibrational wavenumbers, cm⁻¹: 41, 72, 88, 113, 131, 170, 199, 226, 234, 246, 274, 295, 304, 329, 353, 367, 379, 392, 432, 439, 449, 486, 510, 522, 545, 634, 678, 705, 738, 775, 807, 820, 834, 850, 862, 873, 890, 910, 923, 943, 956, 978, 984, 996, 1019, 1023, 1040, 1070, 1077, 1080, 1088, 1104, 1123, 1126, 1140, 1142, 1156, 1157, 1173, 1182, 1208, 1224, 1225, 1250, 1261, 1263, 1281, 1294, 1303, 1305, 1315, 1326, 1334, 1336, 1343, 1353, 1368, 1370, 1384, 1386, 1388, 1389, 1392, 1396, 1400, 1404, 1408, 1411, 1415, 1470, 1480, 1486, 1487, 1491, 1493, 1497, 1500, 1501, 1502, 1507, 1510, 2987, 2996, 2998, 2999, 3009, 3011, 3012, 3013, 3015, 3019, 3023, 3024, 3024, 3034, 3036, 3047, 3051, 3058, 3062, 3062, 3064, 3067, 3070, 3074, 3076, 3079, 3090, 3106
Zero-point energy: 261.9 kcal/mol
Entropy at 298.15 K (vibrations below 60 cm^-1 counted as 60): 520.3 J/(mol K)
Rotational constants (GHz): 0.654, 0.333, 0.248

Nc1scc(S[C@@]23CCC[C@@H](O)[C@@H]2CCNC3)c1NO, C13H21N3O2S2:

Vibrational wavenumbers, cm⁻¹: 25, 47, 70, 81, 94, 124, 147, 163, 185, 191, 219, 251, 260, 271, 271, 285, 295, 327, 349, 358, 389, 400, 404, 413, 430, 454, 472, 493, 500, 521, 530, 544, 575, 611, 667, 691, 727, 742, 787, 800, 813, 819, 854, 859, 867, 886, 897, 913, 939, 958, 1016, 1020, 1032, 1040, 1042, 1084, 1098, 1106, 1117, 1128, 1156, 1167, 1169, 1177, 1192, 1220, 1236, 1261, 1261, 1271, 1293, 1315, 1324, 1340, 1343, 1352, 1356, 1373, 1380, 1384, 1387, 1403, 1405, 1431, 1442, 1483, 1486, 1488, 1492, 1497, 1503, 1507, 1519, 1537, 1606, 1648, 2958, 2962, 2994, 3018, 3022, 3032, 3038, 3068, 3069, 3070, 3079, 3090, 3090, 3121, 3254, 3375, 3514, 3516, 3623, 3687, 3838
Zero-point energy: 216.5 kcal/mol
Entropy at 298.15 K (vibrations below 60 cm^-1 counted as 60): 588.1 J/(mol K)
Rotational constants (GHz): 0.568, 0.192, 0.164

Nc1scc(S[C@@]23CCC[C@H](O)[C@@H]2CCNC3)c1NO, C13H21N3O2S2:

Vibrational wavenumbers, cm⁻¹: 20, 48, 50, 98, 108, 124, 133, 140, 179, 193, 211, 227, 234, 249, 263, 277, 283, 310, 331, 337, 353, 372, 394, 398, 411, 428, 447, 477, 484, 514, 537, 566, 579, 621, 669, 674, 753, 773, 775, 780, 809, 836, 853, 858, 878, 880, 894, 910, 916, 947, 999, 1010, 1034, 1042, 1045, 1055, 1067, 1081, 1121, 1137, 1144, 1159, 1174, 1181, 1189, 1214, 1215, 1240, 1241, 1265, 1283, 1302, 1327, 1339, 1351, 1358, 1361, 1374, 1381, 1388, 1391, 1399, 1420, 1436, 1447, 1468, 1471, 1481, 1486, 1496, 1498, 1502, 1506, 1509, 1611, 1665, 3010, 3022, 3025, 3028, 3032, 3040, 3043, 3043, 3071, 3076, 3088, 3091, 3098, 3100, 3243, 3513, 3516, 3521, 3602, 3782, 3840
Zero-point energy: 216.2 kcal/mol
Entropy at 298.15 K (vibrations below 60 cm^-1 counted as 60): 595.7 J/(mol K)
Rotational constants (GHz): 0.457, 0.206, 0.193

C/[N+]([O-])=C/B(O)O, C2H6BNO3:

Vibrational wavenumbers, cm⁻¹: 111, 130, 177, 221, 356, 380, 498, 523, 588, 612, 678, 811, 864, 865, 970, 1032, 1112, 1143, 1153, 1194, 1372, 1442, 1462, 1479, 1480, 1510, 1605, 3078, 3175, 3184, 3216, 3499, 3857
Zero-point energy: 62.6 kcal/mol
Entropy at 298.15 K (vibrations below 60 cm^-1 counted as 60): 349.9 J/(mol K)
Rotational constants (GHz): 5.857, 1.683, 1.318

NC[C@@H](O)CO[N+](=O)[O-], C3H8N2O4:

Vibrational wavenumbers, cm⁻¹: 49, 54, 114, 145, 196, 239, 274, 292, 379, 438, 584, 618, 664, 713, 776, 831, 859, 889, 944, 1010, 1048, 1081, 1086, 1153, 1210, 1253, 1275, 1312, 1357, 1371, 1409, 1425, 1450, 1502, 1520, 1668, 1702, 3047, 3075, 3084, 3110, 3146, 3530, 3614, 3713
Zero-point energy: 84.6 kcal/mol
Entropy at 298.15 K (vibrations below 60 cm^-1 counted as 60): 405.1 J/(mol K)
Rotational constants (GHz): 3.280, 0.825, 0.761